Conformers of NC[C@@H](O)C(=O)C[N+](=O)[O-], calculated (gas phase, atoms numbered as in the SMILES, hydrogens last, ±0.1 kcal/mol)

conformer: shape | relative energy (kcal/mol)
- 1: H11-N1-C2-C3 160°; N1-C2-C3-O4 -37°; C2-C3-O4-H16 21°; C2-C3-C5-O6 52°; C3-C5-C7-N8 69°; hydrogen bond O4-H···N1 1.98 Å | 0.00
- 2: H11-N1-C2-C3 -158°; N1-C2-C3-O4 51°; C2-C3-O4-H16 -33°; C2-C3-C5-O6 65°; C3-C5-C7-N8 62°; hydrogen bond O4-H···N1 2.12 Å | 0.51
- 3: H11-N1-C2-C3 156°; N1-C2-C3-O4 -53°; C2-C3-O4-H16 35°; C2-C3-C5-O6 22°; C3-C5-C7-N8 -41°; hydrogen bond O4-H···N1 2.17 Å | 0.66
- 4: H11-N1-C2-C3 62°; N1-C2-C3-O4 -72°; C2-C3-O4-H16 132°; C2-C3-C5-O6 -127°; C3-C5-C7-N8 60°; hydrogen bond O4-H···O6 2.01 Å | 0.72
- 5: H11-N1-C2-C3 72°; N1-C2-C3-O4 -63°; C2-C3-O4-H16 175°; C2-C3-C5-O6 75°; C3-C5-C7-N8 -90°; hydrogen bond O4-H···O9 2.03 Å | 0.79